Computed positions (Å) and forces (kcal/mol/Å, ±0.2), a distorted molecule. Atoms in the order of the SMILES, hydrogens last

C#CCCc1ccco1:

Energy above the relaxed shape: 84.6 kcal/mol

Positions:
C1 -3.975 0.104 -0.476
C2 -3.002 -0.139 -0.146
C3 -1.629 -0.322 0.437
C4 -0.505 0.405 -0.603
C5 0.837 0.146 -0.149
C6 2.023 -0.403 -0.691
C7 3.023 -0.293 0.265
C8 2.505 0.572 1.199
O9 1.190 0.775 0.964
H10 -5.077 0.115 -0.972
H11 -1.264 -1.524 0.291
H12 -1.393 0.014 1.344
H13 -0.737 1.391 -0.662
H14 -0.589 -0.125 -1.604
H15 1.921 -0.994 -1.715
H16 4.000 -0.712 0.225
H17 2.751 0.942 2.211

Forces:
C1 -590.7 106.7 -223.0
C2 541.2 -112.1 213.7
C3 30.1 -86.9 -166.8
C4 -42.7 -113.3 -7.4
C5 69.2 0.5 -26.3
C6 -91.5 -49.2 -68.9
C7 9.4 32.7 15.1
C8 0.7 -12.9 39.4
O9 -0.9 17.0 27.2
H10 81.6 7.0 40.0
H11 -29.6 74.1 19.6
H12 3.5 27.9 85.5
H13 -13.7 67.0 -7.5
H14 -6.3 21.1 25.2
H15 18.1 29.2 57.6
H16 11.0 0.4 0.7
H17 10.4 -9.3 -23.9